Calculated enthalpies of isomers (isolated molecules, 298.15 K, ±1 kJ/mol)

**C12H22S**

isomer: relative enthalpy (kJ/mol)
C1CC[C@@H]2CCCCSC[C@H]2CC1: 0
C1CC[C@@H]2CCCCSC[C@@H]2CC1: 2

**C3H9F2NOSi**

NC[SiH2]OCC(F)F: 0
NCCO[SiH2]C(F)F: 25

**C8H14OS**

CS[C@@H]1CCC(=O)[C@@H](C)C1: 0
CS[C@@H]1CCC(=O)[C@H](C)C1: 0

**C6H9NO2**

CC(=O)C/N=C/CC=O: 0
CC(=O)C/N=C\CC=O: 11

**C14H14N6O4**

CC(=O)N/C(=C\c1nn[nH]n1)c1cnc(C)c2c1C[C@@H](C(=O)O)O2: 0
CC(=O)N/C(=C/c1nn[nH]n1)c1cnc(C)c2c1C[C@@H](C(=O)O)O2: 18

**C5H15N5O3**

NCO[C@@H]1N[C@@H](NN)C[C@@H](NO)O1: 0
NCO[C@@H]1N[C@H](NN)C[C@H](NO)O1: 8
NCO[C@@H]1N[C@@H](NN)C[C@H](NO)O1: 9
NCO[C@@H]1N[C@H](NN)C[C@@H](NO)O1: 14